# Reaction enthalpies from bond strengths, computed (gas phase, 298.15 K, bond dissociation enthalpies in kJ/mol, from a machine-learned potential, ±1.9 kJ/mol)

C=C(C)C1CS1 + ClCl -> ClC1CS1 + C=C(C)Cl; broken C-C in C=C(C)C1CS1 422.6, Cl-Cl in ClCl 242.0; formed C-Cl in ClC1CS1 348.5, C-Cl in C=C(C)Cl 393.3; ΔH 664.6 - 741.8 = -77.2 kJ/mol

CC(=O)CC1CS1 + OO -> OC1CS1 + CC(=O)CO; broken C-C in CC(=O)CC1CS1 362.3, O-O in OO 209.5; formed C-O in OC1CS1 408.5, C-O in CC(=O)CO 378.1; ΔH 571.8 - 786.6 = -214.8 kJ/mol

CC(=O)OC1CS1 + Br -> CBr + O=COC1CS1; broken C-C in CC(=O)OC1CS1 398.3, Br-H in Br 364.7; formed C-Br in CBr 293.5, C-H in O=COC1CS1 416.2; ΔH 763.0 - 709.7 = 53.3 kJ/mol